## Conformers of CP(C)/C=C\C(=O)OCS (calculated, gas phase, atoms numbered as in the SMILES, hydrogens last, machine-learned potential, ±0.4 kJ/mol)

conformer,shape,ΔE (kJ/mol)
1,C1-P2-C4-C5 75°; C4-C5-C6-O7 -7°; C5-C6-O8-C9 -179°; C6-O8-C9-S10 -78°; O8-C9-S10-H21 80°,0.00
2,C1-P2-C4-C5 71°; C4-C5-C6-O7 -173°; C5-C6-O8-C9 -179°; C6-O8-C9-S10 78°; O8-C9-S10-H21 -78°,4.80
3,C1-P2-C4-C5 -73°; C4-C5-C6-O7 5°; C5-C6-O8-C9 178°; C6-O8-C9-S10 176°; O8-C9-S10-H21 74°,9.50
4,C1-P2-C4-C5 -72°; C4-C5-C6-O7 4°; C5-C6-O8-C9 179°; C6-O8-C9-S10 -174°; O8-C9-S10-H21 -74°,9.67